# Effects of one substituent, calculated (gas phase, 298.15 K, ±0.6 kcal/mol)

## Bond dissociation enthalpy

{"substituent": "hydroxymethyl", "molecule": "CC(C)C1CCN(CO)CC1", "product": "CC(C)C1C[CH]N(CO)CC1 + [H]", "bond_dissociation_enthalpy_kcal_per_mol": 91.1}
{"substituent": "methoxy", "molecule": "CON1CCC(C(C)C)CC1", "product": "CON1[CH]CC(C(C)C)CC1 + [H]", "bond_dissociation_enthalpy_kcal_per_mol": 91.5}
{"substituent": "ethyl", "molecule": "CCN1CCC(C(C)C)CC1", "product": "CCN1[CH]CC(C(C)C)CC1 + [H]", "bond_dissociation_enthalpy_kcal_per_mol": 92.0}
{"substituent": "methyl", "molecule": "CC(C)C1CCN(C)CC1", "product": "CC(C)C1C[CH]N(C)CC1 + [H]", "bond_dissociation_enthalpy_kcal_per_mol": 92.0}
{"substituent": "acetyl", "molecule": "CC(=O)N1CCC(C(C)C)CC1", "product": "CC(=O)N1[CH]CC(C(C)C)CC1 + [H]", "bond_dissociation_enthalpy_kcal_per_mol": 92.0}
{"substituent": "carbamoyl", "molecule": "CC(C)C1CCN(C(N)=O)CC1", "product": "CC(C)C1C[CH]N(C(N)=O)CC1 + [H]", "bond_dissociation_enthalpy_kcal_per_mol": 92.2}
{"substituent": "amino", "molecule": "CC(C)C1CCN(N)CC1", "product": "CC(C)C1C[CH]N(N)CC1 + [H]", "bond_dissociation_enthalpy_kcal_per_mol": 92.9}
{"substituent": "formyl", "molecule": "CC(C)C1CCN(C=O)CC1", "product": "CC(C)C1C[CH]N(C=O)CC1 + [H]", "bond_dissociation_enthalpy_kcal_per_mol": 93.2}
{"substituent": "methylsulfonyl", "molecule": "CC(C)C1CCN(S(C)(=O)=O)CC1", "product": "CC(C)C1C[CH]N(S(C)(=O)=O)CC1 + [H]", "bond_dissociation_enthalpy_kcal_per_mol": 94.4}
{"substituent": "trifluoromethyl", "molecule": "CC(C)C1CCN(C(F)(F)F)CC1", "product": "CC(C)C1C[CH]N(C(F)(F)F)CC1 + [H]", "bond_dissociation_enthalpy_kcal_per_mol": 95.1}
{"substituent": "hydroxy", "molecule": "CC(C)C1CCN(O)CC1", "product": "CC(C)C1C[CH]N(O)CC1 + [H]", "bond_dissociation_enthalpy_kcal_per_mol": 95.1}
{"substituent": "fluoro", "molecule": "CC(C)C1CCN(F)CC1", "product": "CC(C)C1C[CH]N(F)CC1 + [H]", "bond_dissociation_enthalpy_kcal_per_mol": 95.7}

{"substituent": "2-thienyl", "molecule": "CSCOC(=S)Cc1cccs1", "product": "[CH2]SC + [O]C(=S)Cc1cccs1", "bond_dissociation_enthalpy_kcal_per_mol": 55.4}
{"substituent": "dihydroxyboryl", "molecule": "CSCOC(=S)CB(O)O", "product": "[CH2]SC + [O]C(=S)CB(O)O", "bond_dissociation_enthalpy_kcal_per_mol": 55.8}
{"substituent": "H", "molecule": "CSCOC(C)=S", "product": "[CH2]SC + CC([O])=S", "bond_dissociation_enthalpy_kcal_per_mol": 55.9}
{"substituent": "2-oxopropyl", "molecule": "CSCOC(=S)CCC(C)=O", "product": "[CH2]SC + CC(=O)CCC([O])=S", "bond_dissociation_enthalpy_kcal_per_mol": 56.4}
{"substituent": "cyclobutyl", "molecule": "CSCOC(=S)CC1CCC1", "product": "[CH2]SC + [O]C(=S)CC1CCC1", "bond_dissociation_enthalpy_kcal_per_mol": 56.7}
{"substituent": "cyano", "molecule": "CSCOC(=S)CC#N", "product": "[CH2]SC + N#CCC([O])=S", "bond_dissociation_enthalpy_kcal_per_mol": 57.3}
{"substituent": "4-fluorophenyl", "molecule": "CSCOC(=S)Cc1ccc(F)cc1", "product": "[CH2]SC + [O]C(=S)Cc1ccc(F)cc1", "bond_dissociation_enthalpy_kcal_per_mol": 57.7}

## Proton affinity

{"substituent": "formyl", "molecule": "Nc1ccc(CSCC=O)cc1", "product": "Nc1ccc(C[SH+]CC=O)cc1", "proton_affinity_kcal_per_mol": 205.8}
{"substituent": "carboxy", "molecule": "Nc1ccc(CSCC(=O)O)cc1", "product": "Nc1ccc(C[SH+]CC(=O)O)cc1", "proton_affinity_kcal_per_mol": 206.7}
{"substituent": "4-chlorophenyl", "molecule": "Nc1ccc(CSCc2ccc(Cl)cc2)cc1", "product": "Nc1ccc(C[SH+]Cc2ccc(Cl)cc2)cc1", "proton_affinity_kcal_per_mol": 209.2}
{"substituent": "H", "molecule": "CSCc1ccc(N)cc1", "product": "C[SH+]Cc1ccc(N)cc1", "proton_affinity_kcal_per_mol": 209.3}
{"substituent": "4-methoxyphenyl", "molecule": "COc1ccc(CSCc2ccc(N)cc2)cc1", "product": "COc1ccc(C[SH+]Cc2ccc(N)cc2)cc1", "proton_affinity_kcal_per_mol": 213.6}
{"substituent": "tert-butyl", "molecule": "CC(C)(C)CSCc1ccc(N)cc1", "product": "CC(C)(C)C[SH+]Cc1ccc(N)cc1", "proton_affinity_kcal_per_mol": 213.8}
{"substituent": "trimethylsilyl", "molecule": "C[Si](C)(C)CSCc1ccc(N)cc1", "product": "C[Si](C)(C)C[SH+]Cc1ccc(N)cc1", "proton_affinity_kcal_per_mol": 216.3}